## Calculated isomers (gas phase, 298.15 K)

### C14H14F2N6O2 (±0.3 kcal/mol)

| isomer | enthalpy above the lowest of these (kcal/mol) |
| --- | --- |
| Nc1cncc(O[C@@H]2CCC[C@](C#Cc3nn[nH]n3)(C(F)F)O2)c1 | 0.8 |
| Nc1cncc(O[C@@H]2CCC[C@@](C#Cc3nn[nH]n3)(C(F)F)O2)c1 | 0.0 |

### C9H8FNO3S (±0.7 kcal/mol)

| isomer | enthalpy above the lowest of these (kcal/mol) |
| --- | --- |
| O=[N+]([O-])CC(=S)OCc1ccc(F)cc1 | 4.8 |
| O=[N+]([O-])c1ccc(CC(=S)OCF)cc1 | 0.0 |

### C10H12OS (±0.5 kcal/mol)

| isomer | enthalpy above the lowest of these (kcal/mol) |
| --- | --- |
| COc1cccc(/C=C/CS)c1 | 29.4 |
| Cc1ccc(C[C@@H](S)C=O)cc1 | 11.7 |
| OC/C(=C/c1cccs1)C1CC1 | 48.0 |
| CC(=O)C[C@@H]1C[C@@H]1c1cccs1 | 30.1 |
| CCC(=S)OCc1ccccc1 | 16.9 |
| CO[C@@H]1C[C@@H]1/C=C/c1cccs1 | 56.0 |
| C=C(C)CC(=O)Cc1cccs1 | 25.2 |
| S[C@@H]1CC[C@H]1Oc1ccccc1 | 32.7 |
| CS[C@@H]1C[C@H]1Oc1ccccc1 | 39.9 |
| CC(=O)SCc1ccc(C)cc1 | 0.0 |
| CC(=O)CC/C=C/c1cccs1 | 22.1 |
| S=C(CC1CCC1)c1ccco1 | 49.1 |

### C3H7Br2N (±0.3 kcal/mol)

| isomer | enthalpy above the lowest of these (kcal/mol) |
| --- | --- |
| N[C@@H](Br)CCBr | 0.0 |
| NCCC(Br)Br | 9.1 |
| NC(CBr)CBr | 3.9 |
| NC[C@@H](Br)CBr | 4.4 |

### C6H9NO5 (±0.5 kcal/mol)

| isomer | enthalpy above the lowest of these (kcal/mol) |
| --- | --- |
| CC(=O)O[C@@H]1CO[C@H]([N+](=O)[O-])C1 | 86.9 |
| CC(=O)OCNC(=O)OCC=O | 17.0 |
| O=C(O)[C@@H]1CN(C(=O)O)CCO1 | 9.0 |
| O=CN(CCC(=O)O)CC(=O)O | 0.0 |

### C11H11NO (±0.6 kcal/mol)

| isomer | enthalpy above the lowest of these (kcal/mol) |
| --- | --- |
| NCc1ccc(-c2ccco2)cc1 | 10.4 |
| CC(=O)Cc1cccc(CC#N)c1 | 0.0 |
| C#CCc1ccc(NC(C)=O)cc1 | 25.2 |
| NCc1cccc(-c2ccco2)c1 | 10.4 |
| CC#Cc1cccc(NC(C)=O)c1 | 18.0 |
| CC#Cc1ccc(NC(C)=O)cc1 | 17.9 |